## Reaction energies, calculated (gas phase, 298.15 K, ±0.8 kcal/mol)

reaction: heat of reaction (kcal/mol)
CSc1nc2ccc(C(N)=O)cc2[nH]1 + O[N+](=O)[O-] -> CSc1nc2cc([N+](=O)[O-])c(C(N)=O)cc2[nH]1 + O: -24.2
CSc1nc2ccc(C(N)=O)cc2[nH]1 + ClCl -> CSc1nc2c(Cl)cc(C(N)=O)cc2[nH]1 + Cl: -28.2
CSc1nc2ccc(C=O)cc2[nH]1 + O -> CSc1nc2ccc(C(O)O)cc2[nH]1: -2.2
CSc1nc2ccc(C=O)cc2[nH]1 + NO -> CSc1nc2ccc(C=NO)cc2[nH]1 + O: -11.5
CSc1nc2ccc(CO)cc2[nH]1 + O[N+](=O)[O-] -> CSc1nc2ccc(CO)c([N+](=O)[O-])c2[nH]1 + O: -32.0
CSc1nc2ccc(CO)cc2[nH]1 + C -> CO + CSc1nc2ccc(C)cc2[nH]1: 5.2
CSc1nc2ccc(NC(C)=O)cc2[nH]1 + ClCl -> CSc1nc2ccc(NC(=O)CCl)cc2[nH]1 + Cl: -27.1
CSc1nc2ccc(NC(C)=O)cc2[nH]1 + O[N+](=O)[O-] -> CSc1nc2ccc(NC(C)=O)c([N+](=O)[O-])c2[nH]1 + O: -32.4
CSc1nc2ccc(OC(C)=O)cc2[nH]1 + OO -> CC(=O)Oc1ccc2nc(S(C)=O)[nH]c2c1 + O: -48.5
CSc1nc2ccc(OC(C)=O)cc2[nH]1 + O -> CC(=O)O + CSc1nc2ccc(O)cc2[nH]1: -1.6
CSc1nc2ccc([N+](=O)[O-])cc2[nH]1 + ClCl -> O=[N+]([O-])c1ccc2nc(SCCl)[nH]c2c1 + Cl: -24.6
CSc1nc2ccc([N+](=O)[O-])cc2[nH]1 + 3 [H][H] -> CSc1nc2ccc(N)cc2[nH]1 + 2 O: -106.8